**Conformers (calculated, gas phase, atoms numbered as in the SMILES, hydrogens last, from a machine-learned potential, ±0.4 kJ/mol)**

CP(C)[C@H]1CCCCNCC1

conformer,shape,ΔE (kJ/mol)
1,C1-P2-C4-C5 58°,0.0
2,C1-P2-C4-C5 -69°,1.2
3,C1-P2-C4-C5 71°,5.2
4,C1-P2-C4-C5 164°,5.2
5,C1-P2-C4-C5 171°,5.5

CP(C)[C@@H]1[C@H]2[C@H](c3ccc(Cl)cc3)[C@H]21

conformer,shape,ΔE (kJ/mol)
1,C1-P2-C4-C5 -95°; C5-C6-C7-C8 146°,0.0
2,C1-P2-C4-C5 -96°; C5-C6-C7-C8 -125°,8.4
3,C1-P2-C4-C5 145°; C5-C6-C7-C8 57°,15.3

CCO[C@H]1CCC[C@H](/N=N/c2nccs2)N(C(C)=O)C1

conformer,shape,ΔE (kJ/mol)
1,C1-C2-O3-C4 176°; C2-O3-C4-C5 76°; C7-C8-N9-N10 95°; N9-N10-C11-N12 17°; C8-N16-C17-C18 -175°,0.0
2,C1-C2-O3-C4 71°; C2-O3-C4-C5 121°; C7-C8-N9-N10 105°; N9-N10-C11-N12 12°; C8-N16-C17-C18 10°,3.9
3,C1-C2-O3-C4 171°; C2-O3-C4-C5 67°; C7-C8-N9-N10 88°; N9-N10-C11-N12 21°; C8-N16-C17-C18 -173°,4.7
4,C1-C2-O3-C4 178°; C2-O3-C4-C5 161°; C7-C8-N9-N10 105°; N9-N10-C11-N12 9°; C8-N16-C17-C18 4°,7.8
5,C1-C2-O3-C4 -84°; C2-O3-C4-C5 158°; C7-C8-N9-N10 96°; N9-N10-C11-N12 10°; C8-N16-C17-C18 178°,14.2

CCO[C@H]1CCC[C@@H](/N=N/c2nccs2)N(C(C)=O)C1

conformer,shape,ΔE (kJ/mol)
1,C1-C2-O3-C4 170°; C2-O3-C4-C5 68°; C7-C8-N9-N10 -91°; N9-N10-C11-N12 -179°; C8-N16-C17-C18 177°,0.0
2,C1-C2-O3-C4 -81°; C2-O3-C4-C5 152°; C7-C8-N9-N10 -89°; N9-N10-C11-N12 -178°; C8-N16-C17-C18 178°,3.1
3,C1-C2-O3-C4 68°; C2-O3-C4-C5 68°; C7-C8-N9-N10 -109°; N9-N10-C11-N12 -180°; C8-N16-C17-C18 9°,8.7
4,C1-C2-O3-C4 -85°; C2-O3-C4-C5 153°; C7-C8-N9-N10 -109°; N9-N10-C11-N12 -17°; C8-N16-C17-C18 2°,8.8